**Bond lengths and angles (calculated, gas phase, atoms numbered as in the SMILES, hydrogens last)**

C[C@@H](F)C[C@H]1CO1:

| bond | length (Å) |
| --- | --- |
| C1-C2 | 1.507 |
| C2-F3 | 1.400 |
| C2-C4 | 1.514 |
| C4-C5 | 1.499 |
| C5-C6 | 1.460 |
| C6-O7 | 1.431 |
| O7-C5 | 1.433 |
| C1-H8 | 1.089 |
| C1-H9 | 1.088 |
| C1-H10 | 1.089 |
| C2-H11 | 1.091 |
| C4-H12 | 1.092 |
| C4-H13 | 1.091 |
| C5-H14 | 1.084 |
| C6-H15 | 1.083 |
| C6-H16 | 1.082 |

| angle | value (degrees) |
| --- | --- |
| C1-C2-F3 | 108.2 |
| C1-C2-C4 | 113.5 |
| F3-C2-C4 | 107.7 |
| C2-C4-C5 | 111.8 |
| C4-C5-C6 | 121.6 |
| C4-C5-O7 | 115.1 |
| C6-C5-O7 | 59.3 |
| C5-C6-O7 | 59.4 |
| C6-O7-C5 | 61.3 |

CC/C=C\O:

| bond | length (Å) |
| --- | --- |
| C1-C2 | 1.528 |
| C2-C3 | 1.498 |
| C3=C4 | 1.334 |
| C4-O5 | 1.363 |
| C1-H6 | 1.089 |
| C1-H7 | 1.089 |
| C1-H8 | 1.089 |
| C2-H9 | 1.093 |
| C2-H10 | 1.092 |
| C3-H11 | 1.082 |
| C4-H12 | 1.079 |
| O5-H13 | 0.960 |

| angle | value (degrees) |
| --- | --- |
| C1-C2-C3 | 112.2 |
| C2-C3-C4 | 126.4 |
| C3-C4-O5 | 127.0 |

COc1ccc([C@@H](O)/C=C/C#N)cc1:

| bond | length (Å) |
| --- | --- |
| C1-O2 | 1.415 |
| O2-C3 | 1.356 |
| C3:C4 | 1.400 |
| C4:C5 | 1.380 |
| C5:C6 | 1.400 |
| C6-C7 | 1.510 |
| C7-O8 | 1.420 |
| C7-C9 | 1.496 |
| C9=C10 | 1.336 |
| C10-C11 | 1.430 |
| C11#N12 | 1.158 |
| C6:C13 | 1.386 |
| C13:C14 | 1.396 |
| C14:C3 | 1.390 |
| C1-H15 | 1.091 |
| C1-H16 | 1.091 |
| C1-H17 | 1.084 |
| C4-H18 | 1.080 |
| C5-H19 | 1.082 |
| C7-H20 | 1.097 |
| O8-H21 | 0.959 |
| C9-H22 | 1.082 |
| C10-H23 | 1.080 |
| C13-H24 | 1.083 |
| C14-H25 | 1.079 |

| angle | value (degrees) |
| --- | --- |
| C1-O2-C3 | 117.0 |
| O2-C3-C4 | 115.6 |
| O2-C3-C14 | 124.5 |
| C4-C3-C14 | 119.9 |
| C3-C4-C5 | 120.1 |
| C4-C5-C6 | 120.7 |
| C5-C6-C7 | 120.4 |
| C5-C6-C13 | 118.7 |
| C7-C6-C13 | 120.9 |
| C6-C7-O8 | 111.9 |
| C6-C7-C9 | 111.3 |
| O8-C7-C9 | 108.2 |
| C7-C9-C10 | 123.5 |
| C9-C10-C11 | 121.5 |

COc1ccc([C@@H](O)/C=C\C#N)cc1:

| bond | length (Å) |
| --- | --- |
| C1-O2 | 1.415 |
| O2-C3 | 1.357 |
| C3:C4 | 1.392 |
| C4:C5 | 1.394 |
| C5:C6 | 1.388 |
| C6-C7 | 1.511 |
| C7-O8 | 1.420 |
| C7-C9 | 1.498 |
| C9=C10 | 1.337 |
| C10-C11 | 1.430 |
| C11#N12 | 1.159 |
| C6:C13 | 1.398 |
| C13:C14 | 1.382 |
| C14:C3 | 1.398 |
| C1-H15 | 1.084 |
| C1-H16 | 1.091 |
| C1-H17 | 1.091 |
| C4-H18 | 1.079 |
| C5-H19 | 1.083 |
| C7-H20 | 1.094 |
| O8-H21 | 0.960 |
| C9-H22 | 1.083 |
| C10-H23 | 1.079 |
| C13-H24 | 1.082 |
| C14-H25 | 1.080 |

| angle | value (degrees) |
| --- | --- |
| C1-O2-C3 | 116.9 |
| O2-C3-C4 | 124.4 |
| O2-C3-C14 | 115.7 |
| C4-C3-C14 | 119.9 |
| C3-C4-C5 | 119.4 |
| C4-C5-C6 | 121.1 |
| C5-C6-C7 | 120.4 |
| C5-C6-C13 | 118.9 |
| C7-C6-C13 | 120.7 |
| C6-C7-O8 | 112.6 |
| C6-C7-C9 | 110.2 |
| O8-C7-C9 | 105.7 |
| C7-C9-C10 | 124.7 |
| C9-C10-C11 | 121.8 |

COC(=O)n1cnnc1COc1ccc(C(=O)O)nc1:

| bond | length (Å) |
| --- | --- |
| C1-O2 | 1.440 |
| O2-C3 | 1.327 |
| C3=O4 | 1.198 |
| C3-N5 | 1.404 |
| N5:C6 | 1.377 |
| C6:N7 | 1.296 |
| N7:N8 | 1.391 |
| N8:C9 | 1.299 |
| C9-C10 | 1.483 |
| C10-O11 | 1.423 |
| O11-C12 | 1.352 |
| C12:C13 | 1.390 |
| C13:C14 | 1.390 |
| C14:C15 | 1.383 |
| C15-C16 | 1.498 |
| C16=O17 | 1.201 |
| C16-O18 | 1.336 |
| C15:N19 | 1.340 |
| N19:C20 | 1.323 |
| C9:N5 | 1.381 |
| C20:C12 | 1.400 |
| C1-H21 | 1.086 |
| C1-H22 | 1.083 |
| C1-H23 | 1.086 |
| C6-H24 | 1.074 |
| C10-H25 | 1.090 |
| C10-H26 | 1.090 |
| C13-H27 | 1.079 |
| C14-H28 | 1.079 |
| O18-H29 | 0.973 |
| C20-H30 | 1.082 |

| angle | value (degrees) |
| --- | --- |
| C1-O2-C3 | 113.9 |
| O2-C3-O4 | 126.6 |
| O2-C3-N5 | 109.8 |
| O4-C3-N5 | 123.6 |
| C3-N5-C6 | 128.5 |
| C3-N5-C9 | 127.4 |
| C6-N5-C9 | 104.0 |
| N5-C6-N7 | 110.8 |
| C6-N7-N8 | 107.2 |
| N7-N8-C9 | 107.9 |
| N8-C9-C10 | 124.6 |
| N8-C9-N5 | 110.1 |
| C10-C9-N5 | 125.2 |
| C9-C10-O11 | 107.3 |

CP(C)C1=CCC[C@@H]1CCl:

| bond | length (Å) |
| --- | --- |
| C1-P2 | 1.832 |
| P2-C3 | 1.840 |
| P2-C4 | 1.810 |
| C4=C5 | 1.341 |
| C5-C6 | 1.506 |
| C6-C7 | 1.537 |
| C7-C8 | 1.537 |
| C8-C9 | 1.522 |
| C9-Cl10 | 1.791 |
| C8-C4 | 1.523 |
| C1-H11 | 1.089 |
| C1-H12 | 1.091 |
| C1-H13 | 1.089 |
| C3-H14 | 1.089 |
| C3-H15 | 1.090 |
| C3-H16 | 1.090 |
| C5-H17 | 1.082 |
| C6-H18 | 1.094 |
| C6-H19 | 1.090 |
| C7-H20 | 1.090 |
| C7-H21 | 1.089 |
| C8-H22 | 1.091 |
| C9-H23 | 1.088 |
| C9-H24 | 1.086 |

| angle | value (degrees) |
| --- | --- |
| C1-P2-C3 | 99.6 |
| C1-P2-C4 | 100.7 |
| C3-P2-C4 | 99.4 |
| P2-C4-C5 | 128.4 |
| P2-C4-C8 | 121.1 |
| C5-C4-C8 | 110.1 |
| C4-C5-C6 | 112.4 |
| C5-C6-C7 | 102.6 |
| C6-C7-C8 | 105.0 |
| C7-C8-C9 | 112.8 |
| C7-C8-C4 | 102.8 |
| C9-C8-C4 | 108.8 |
| C8-C9-Cl10 | 111.4 |